## Bond dissociation enthalpies (calculated, isolated molecules, 298.15 K, ±0.02 eV)

### CC(C)(C)CNC(=O)NCC#N

bond  radicals formed                                  bond dissociation enthalpy (eV)
C-N   CC(C)(C)CNC([NH])=O + [CH2]C#N                   3.474
C-C   tert-butyl radical, C[C](C)C + [CH2]NC(=O)NCC#N  3.562
C-H   CC(C)(C)CNC(=O)N[CH]C#N + hydrogen atom, [H]     3.654
C-C   methyl radical, [CH3] + C[C](C)CNC(=O)NCC#N      3.818
C-N   [CH2]C(C)(C)C + N#CCNC([NH])=O                   4.068
C-N   CC(C)(C)CN[C]=O + N#CC[NH]                       4.087
C-H   CC(C)(C)[CH]NC(=O)NCC#N + hydrogen atom, [H]     4.116
C-N   CC(C)(C)C[NH] + N#CCN[C]=O                       4.165
N-H   CC(C)(C)CNC(=O)[N]CC#N + hydrogen atom, [H]      4.411
C-H   [CH2]C(C)(C)CNC(=O)NCC#N + hydrogen atom, [H]    4.415
N-H   CC(C)(C)C[N]C(=O)NCC#N + hydrogen atom, [H]      4.478
C-C   [CH2]NC(=O)NCC(C)(C)C + [C]#N                    4.814

### CC(C)(C)CNC(=O)NCC(C)(C)C

bond  radicals formed                                       bond dissociation enthalpy (eV)
C-C   tert-butyl radical, C[C](C)C + [CH2]NC(=O)NCC(C)(C)C  3.512
C-C   methyl radical, [CH3] + C[C](C)CNC(=O)NCC(C)(C)C      3.798
C-N   [CH2]C(C)(C)C + CC(C)(C)CNC([NH])=O                   3.945
C-N   CC(C)(C)C[NH] + CC(C)(C)CN[C]=O                       4.033
C-H   CC(C)(C)[CH]NC(=O)NCC(C)(C)C + hydrogen atom, [H]     4.071
N-H   CC(C)(C)C[N]C(=O)NCC(C)(C)C + hydrogen atom, [H]      4.373
C-H   [CH2]C(C)(C)CNC(=O)NCC(C)(C)C + hydrogen atom, [H]    4.436

### CC(C)(C)CNC(=O)NCC(F)(F)F

bond  radicals formed                                       bond dissociation enthalpy (eV)
C-C   tert-butyl radical, C[C](C)C + [CH2]NC(=O)NCC(F)(F)F  3.562
C-C   methyl radical, [CH3] + C[C](C)CNC(=O)NCC(F)(F)F      3.823
C-N   CC(C)(C)CNC([NH])=O + [CH2]C(F)(F)F                   3.976
C-N   [CH2]C(C)(C)C + [NH]C(=O)NCC(F)(F)F                   4.048
C-C   [CH2]NC(=O)NCC(C)(C)C + F[C](F)F                      4.050
C-H   CC(C)(C)CNC(=O)N[CH]C(F)(F)F + hydrogen atom, [H]     4.092
C-N   CC(C)(C)CN[C]=O + [NH]CC(F)(F)F                       4.111
C-H   CC(C)(C)[CH]NC(=O)NCC(F)(F)F + hydrogen atom, [H]     4.112
C-N   CC(C)(C)C[NH] + O=[C]NCC(F)(F)F                       4.146
C-H   [CH2]C(C)(C)CNC(=O)NCC(F)(F)F + hydrogen atom, [H]    4.420
N-H   CC(C)(C)CNC(=O)[N]CC(F)(F)F + hydrogen atom, [H]      4.430
N-H   CC(C)(C)C[N]C(=O)NCC(F)(F)F + hydrogen atom, [H]      4.457
C-F   CC(C)(C)CNC(=O)NC[C](F)F + fluorine atom, [F]         5.548

### CC(C)(C)CNC(=O)NCC(N)=O

bond  radicals formed                                     bond dissociation enthalpy (eV)
C-C   tert-butyl radical, C[C](C)C + [CH2]NC(=O)NCC(N)=O  3.548
C-C   [CH2]NC(=O)NCC(C)(C)C + N[C]=O                      3.604
C-H   CC(C)(C)CNC(=O)N[CH]C(N)=O + hydrogen atom, [H]     3.651
C-C   methyl radical, [CH3] + C[C](C)CNC(=O)NCC(N)=O      3.828
C-N   CC(C)(C)CNC([NH])=O + [CH2]C(N)=O                   3.859
C-N   [CH2]C(C)(C)C + [NH]C(=O)NCC(N)=O                   4.028
C-N   CC(C)(C)CN[C]=O + [NH]CC(N)=O                       4.063
C-H   CC(C)(C)[CH]NC(=O)NCC(N)=O + hydrogen atom, [H]     4.134
C-N   CC(C)(C)C[NH] + NC(=O)CN[C]=O                       4.144
C-N   CC(C)(C)CNC(=O)NC[C]=O + amino radical, [NH2]       4.382
N-H   CC(C)(C)CNC(=O)[N]CC(N)=O + hydrogen atom, [H]      4.414
C-H   [CH2]C(C)(C)CNC(=O)NCC(N)=O + hydrogen atom, [H]    4.422
N-H   CC(C)(C)C[N]C(=O)NCC(N)=O + hydrogen atom, [H]      4.445
N-H   CC(C)(C)CNC(=O)NCC([NH])=O + hydrogen atom, [H]     4.922

### CC(C)(C)CNC(=O)NCC=O

bond  radicals formed                                  bond dissociation enthalpy (eV)
C-H   CC(C)(C)CNC(=O)N[CH]C=O + hydrogen atom, [H]     3.377
C-C   [CH2]NC(=O)NCC(C)(C)C + formyl radical, [CH]=O   3.384
C-C   tert-butyl radical, C[C](C)C + [CH2]NC(=O)NCC=O  3.538
C-N   CC(C)(C)CNC([NH])=O + [CH2]C=O                   3.642
C-C   methyl radical, [CH3] + C[C](C)CNC(=O)NCC=O      3.835
C-H   CC(C)(C)CNC(=O)NC[C]=O + hydrogen atom, [H]      3.920
C-N   [CH2]C(C)(C)C + [NH]C(=O)NCC=O                   4.023
C-H   CC(C)(C)[CH]NC(=O)NCC=O + hydrogen atom, [H]     4.095
C-N   CC(C)(C)CN[C]=O + [NH]CC=O                       4.107
C-N   CC(C)(C)C[NH] + O=[C]NCC=O                       4.111
N-H   CC(C)(C)C[N]C(=O)NCC=O + hydrogen atom, [H]      4.437
C-H   [CH2]C(C)(C)CNC(=O)NCC=O + hydrogen atom, [H]    4.443
N-H   CC(C)(C)CNC(=O)[N]CC=O + hydrogen atom, [H]      4.482

### CC(C)(C)CNC(=O)NCCN

bond  radicals formed                                 bond dissociation enthalpy (eV)
C-C   [CH2]NC(=O)NCC(C)(C)C + [CH2]N                  3.375
C-C   tert-butyl radical, C[C](C)C + [CH2]NC(=O)NCCN  3.528
C-N   [CH2]CNC(=O)NCC(C)(C)C + amino radical, [NH2]   3.817
C-C   methyl radical, [CH3] + C[C](C)CNC(=O)NCCN      3.821
C-H   CC(C)(C)CNC(=O)NC[CH]N + hydrogen atom, [H]     3.946
C-N   [CH2]C(C)(C)C + [NH]C(=O)NCCN                   3.976
C-N   CC(C)(C)CNC([NH])=O + [CH2]CN                   3.995
C-H   CC(C)(C)CNC(=O)N[CH]CN + hydrogen atom, [H]     4.010
C-N   CC(C)(C)C[NH] + NCCN[C]=O                       4.053
C-N   CC(C)(C)CN[C]=O + [NH]CCN                       4.081
C-H   CC(C)(C)[CH]NC(=O)NCCN + hydrogen atom, [H]     4.160
N-H   CC(C)(C)CNC(=O)NCC[NH] + hydrogen atom, [H]     4.309
C-H   [CH2]C(C)(C)CNC(=O)NCCN + hydrogen atom, [H]    4.413
N-H   CC(C)(C)CNC(=O)[N]CCN + hydrogen atom, [H]      4.420
N-H   CC(C)(C)C[N]C(=O)NCCN + hydrogen atom, [H]      4.424